## Heats of reaction, calculated (isolated molecules, 298.15 K, machine-learned potential, ±4 kJ/mol)

| reaction | ΔH (kJ/mol) | ΔG (kJ/mol) |
| --- | --- | --- |
| CC(=O)Nc1n[nH]c(C=O)c1NC(C)=O + CO (methanol) -> COC(O)c1[nH]nc(NC(C)=O)c1NC(C)=O | -39 | 17 |
| C=Cc1ccc2ccc(C(C)C)cc2n1 + O (water) -> CC(C)c1ccc2ccc(CCO)nc2c1 | -41 | 8 |